Heats of reaction (computed, isolated molecules, 298.15 K, machine-learned potential, ±0.8 kcal/mol):

reaction: type; ΔH (kcal/mol); ΔG (kcal/mol)
COC(=O)c1cccc(S(=O)(=O)NCS)c1 + ClCl ⇌ COC(=O)c1ccc(Cl)c(S(=O)(=O)NCS)c1 + Cl: chlorination of the aromatic ring; -26.9; -26.0
COC(=O)c1cccc(S(=O)(=O)NCS)c1 + C ⇌ COC=O + Cc1cccc(S(=O)(=O)NCS)c1: exchange of groups with methane; 8.1; 5.4
COC(=O)c1cccc(S(=O)(=O)NCS)c1 + O ⇌ CO + O=C(O)c1cccc(S(=O)(=O)NCS)c1: hydrolysis of the C(=O)-O bond; 4.6; 3.6
COC(=O)c1cccc(S(=O)(=O)NCS)c1 + O[N+](=O)[O-] ⇌ COC(=O)c1cc([N+](=O)[O-])cc(S(=O)(=O)NCS)c1 + O: nitration of the aromatic ring with nitric acid; -27.1; -25.5
COC(=O)c1cccc(S(=O)(=O)NCS)c1 + ClCl ⇌ O=C(OCCl)c1cccc(S(=O)(=O)NCS)c1 + Cl: chlorination of a saturated carbon; -26.3; -25.6
COC(=O)c1cccc(S(=O)(=O)NCS)c1 + ClCl ⇌ COC(=O)c1cccc(S(=O)(=O)NC(S)Cl)c1 + Cl: chlorination of a saturated carbon; -28.4; -27.2
COC(=O)c1cccc(S(=O)(=O)NCS)c1 + O[N+](=O)[O-] ⇌ COC(=O)c1cccc(S(=O)(=O)NCS)c1[N+](=O)[O-] + O: nitration of the aromatic ring with nitric acid; -20.1; -18.1
COC(=O)c1cccc(S(=O)(=O)NCS)c1 + ClCl ⇌ COC(=O)c1cc(Cl)cc(S(=O)(=O)NCS)c1 + Cl: chlorination of the aromatic ring; -27.7; -27.1
C=Cc1ncc(C2CC2)cn1 + [H][H] ⇌ C=Cc1ncc(CCC)cn1: opening of the three-membered ring with hydrogen; -36.0; -28.5
C=Cc1ncc(C2CC2)cn1 + BrBr ⇌ BrCC(Br)c1ncc(C2CC2)cn1: addition of bromine to the C=C bond; -26.6; -15.0
C=Cc1ncc(C2CC2)cn1 + ClCl ⇌ C=Cc1ncc(C2CC2)c(Cl)n1 + Cl: chlorination of the aromatic ring; -31.2; -30.6
C=Cc1ncc(C2CC2)cn1 + Cl ⇌ ClCCc1ncc(C2CC2)cn1: addition of hydrogen chloride to the C=C bond; -13.0; -2.3
C=Cc1ncc(C2CC2)cn1 + O[N+](=O)[O-] ⇌ C=Cc1ncc(C2CC2)c([N+](=O)[O-])n1 + O: nitration of the aromatic ring with nitric acid; -26.5; -25.3
C=Cc1ncc(C2CC2)cn1 + C=CC=C ⇌ C1=CCC(c2ncc(C3CC3)cn2)CC1: Diels-Alder reaction with 1,3-butadiene; -37.8; -23.0
C=Cc1ncc(C2CC2)cn1 + ClCl ⇌ C=Cc1ncc(C2(Cl)CC2)cn1 + Cl: chlorination of a saturated carbon; -27.6; -27.0
C=Cc1ncc(C2CC2)cn1 + C ⇌ C=C + Cc1ncc(C2CC2)cn1: exchange of groups with methane; 6.6; 5.0
NC(=O)c1cc(C(N)=O)on1 + C ⇌ Cc1cc(C(N)=O)no1 + NC=O: exchange of groups with methane; 4.1; 1.6
NC(=O)c1cc(C(N)=O)on1 + ClCl ⇌ NC(=O)c1noc(C(N)=O)c1Cl + Cl: chlorination of the aromatic ring; -20.2; -19.7
NC(=O)c1cc(C(N)=O)on1 + O[N+](=O)[O-] ⇌ NC(=O)c1noc(C(N)=O)c1[N+](=O)[O-] + O: nitration of the aromatic ring with nitric acid; -15.1; -13.0
NC(=O)c1cc(C(N)=O)on1 + O ⇌ N + NC(=O)c1cc(C(=O)O)on1: hydrolysis of the C(=O)-N bond; 4.5; 4.9
NC(=O)c1cc(C(N)=O)on1 + O ⇌ N + NC(=O)c1cc(C(=O)O)no1: hydrolysis of the C(=O)-N bond; 5.6; 5.9
NCOC(=O)c1cccc(CO)c1 + C ⇌ Cc1cccc(CO)c1 + NCOC=O: exchange of groups with methane; 10.2; 6.8
NCOC(=O)c1cccc(CO)c1 + ClCl ⇌ NC(Cl)OC(=O)c1cccc(CO)c1 + Cl: chlorination of a saturated carbon; -30.0; -29.3
NCOC(=O)c1cccc(CO)c1 + C ⇌ CO + Cc1cccc(C(=O)OCN)c1: exchange of groups with methane; 4.7; 2.0
NCOC(=O)c1cccc(CO)c1 ⇌ NCOC(=O)c1cccc(C=O)c1 + [H][H]: loss of hydrogen from the alcohol; 12.9; 4.7
NCOC(=O)c1cccc(CO)c1 + O[N+](=O)[O-] ⇌ NCOC(=O)c1cc(CO)cc([N+](=O)[O-])c1 + O: nitration of the aromatic ring with nitric acid; -29.5; -28.3
NCOC(=O)c1cccc(CO)c1 + ClCl ⇌ NCOC(=O)c1cc(Cl)cc(CO)c1 + Cl: chlorination of the aromatic ring; -28.9; -28.6
NCOC(=O)c1cccc(CO)c1 + ClCl ⇌ NCOC(=O)c1cccc(C(O)Cl)c1 + Cl: chlorination of a saturated carbon; -32.7; -31.9
NCOC(=O)c1cccc(CO)c1 + O[N+](=O)[O-] ⇌ NCOC(=O)c1cccc(CO)c1[N+](=O)[O-] + O: nitration of the aromatic ring with nitric acid; -23.7; -21.7
CS(=O)(=O)CC(=O)OCBr + C ⇌ CC(=O)OCBr + CS(C)(=O)=O: exchange of groups with methane; 0.6; -2.5
CS(=O)(=O)CC(=O)OCBr + ClCl ⇌ CS(=O)(=O)C(Cl)C(=O)OCBr + Cl: chlorination of a saturated carbon; -19.8; -19.4
CS(=O)(=O)CC(=O)OCBr + N ⇌ CS(=O)(=O)CC(=O)OCN + Br: exchange of bromine for amino; -3.8; -3.5
CS(=O)(=O)CC(=O)OCBr + Cl ⇌ CS(=O)(=O)CC(=O)OCCl + Br: exchange of bromine for chlorine; 1.4; 1.3
CS(=O)(=O)CC(=O)OCBr + O ⇌ CS(=O)(=O)CC(=O)O + OCBr: hydrolysis of the C(=O)-O bond; 0.9; -0.9
CS(=O)(=O)CC(=O)OCBr + C ⇌ CCS(C)(=O)=O + O=COCBr: exchange of groups with methane; 7.7; 4.9
CS(=O)(=O)CC(=O)OCBr + ClCl ⇌ O=C(CS(=O)(=O)CCl)OCBr + Cl: chlorination of a saturated carbon; -22.8; -21.9
C#Cc1cc(C(C)(C)C)cc(Cl)n1 + ClCl ⇌ C#Cc1cc(C(C)(C)CCl)cc(Cl)n1 + Cl: chlorination of a saturated carbon; -27.8; -27.0
C#Cc1cc(C(C)(C)C)cc(Cl)n1 + [H][H] ⇌ C=Cc1cc(C(C)(C)C)cc(Cl)n1: hydrogenation of the C#C bond to C=C; -44.6; -35.7
C#Cc1cc(C(C)(C)C)cc(Cl)n1 + ClCl ⇌ C#Cc1nc(Cl)cc(C(C)(C)C)c1Cl + Cl: chlorination of the aromatic ring; -23.5; -22.6
C#Cc1cc(C(C)(C)C)cc(Cl)n1 + O[N+](=O)[O-] ⇌ C#Cc1cc(C(C)(C)C)c([N+](=O)[O-])c(Cl)n1 + O: nitration of the aromatic ring with nitric acid; -18.6; -16.8
C#Cc1cc(C(C)(C)C)cc(Cl)n1 + ClCl ⇌ C#Cc1cc(C(C)(C)C)c(Cl)c(Cl)n1 + Cl: chlorination of the aromatic ring; -22.6; -21.7
C#Cc1cc(C(C)(C)C)cc(Cl)n1 + O[N+](=O)[O-] ⇌ C#Cc1nc(Cl)cc(C(C)(C)C)c1[N+](=O)[O-] + O: nitration of the aromatic ring with nitric acid; -19.5; -17.8
C#Cc1cc(C(C)(C)C)cc(Cl)n1 + C ⇌ C#Cc1cc(C)cc(Cl)n1 + CC(C)C: exchange of groups with methane; 3.6; 0.6
C#Cc1cc(C(C)(C)C)cc(Cl)n1 + C ⇌ C#Cc1cc(C(C)C)cc(Cl)n1 + CC: exchange of groups with methane; 4.1; 2.4